## Reaction energies (calculated, isolated molecules, 298.15 K, from a machine-learned potential, ±3 kJ/mol)

reaction: type | heat of reaction (kJ/mol) | ΔG (kJ/mol)
- CCN1CCN(Cl)CC1 + C ⇌ CC + CN1CCN(Cl)CC1: exchange of groups with methane | 15 | 12
- CCN1CCN(Cl)CC1 + ClCl ⇌ CC(Cl)N1CCN(Cl)CC1 + Cl: chlorination of a saturated carbon | -149 | -146
- CCN1CCN(Cl)CC1 + ClCl ⇌ CCN1CCN(Cl)C(Cl)C1 + Cl: chlorination of a saturated carbon | -129 | -127
- NCS(=O)(=O)NCC(N)=O + C ⇌ CCNS(=O)(=O)CN + NC=O: exchange of groups with methane | 33 | 24
- NCS(=O)(=O)NCC(N)=O + O ⇌ N + NCS(=O)(=O)NCC(=O)O: hydrolysis of the C(=O)-N bond | 9 | 10
- NCS(=O)(=O)NCC(N)=O + ClCl ⇌ NC(=O)CNS(=O)(=O)C(N)Cl + Cl: chlorination of a saturated carbon | -113 | -109
- NCS(=O)(=O)NCC(N)=O + ClCl ⇌ NCS(=O)(=O)NC(Cl)C(N)=O + Cl: chlorination of a saturated carbon | -122 | -116
- NCS(=O)(=O)NCC(N)=O + C ⇌ CC(N)=O + CNS(=O)(=O)CN: exchange of groups with methane | 20 | 4
- NC(=O)c1cc(C2CC2)[nH]n1 + [H][H] ⇌ CCCc1cc(C(N)=O)n[nH]1: opening of the three-membered ring with hydrogen | -151 | -118
- NC(=O)c1cc(C2CC2)[nH]n1 + O ⇌ N + O=C(O)c1cc(C2CC2)[nH]n1: hydrolysis of the C(=O)-N bond | 17 | 19
- NC(=O)c1cc(C2CC2)[nH]n1 + C ⇌ Cc1cc(C2CC2)[nH]n1 + NC=O: exchange of groups with methane | 44 | 33
- NC(=O)c1cc(C2CC2)[nH]n1 + ClCl ⇌ NC(=O)c1n[nH]c(C2CC2)c1Cl + Cl: chlorination of the aromatic ring | -100 | -98
- NC(=O)c1cc(C2CC2)[nH]n1 + ClCl ⇌ NC(=O)c1cc(C2CC2Cl)[nH]n1 + Cl: chlorination of a saturated carbon | -116 | -113
- NC(=O)c1cc(C2CC2)[nH]n1 + [H][H] ⇌ CC(C)c1cc(C(N)=O)n[nH]1: opening of the three-membered ring with hydrogen | -155 | -122
- NC(=O)c1cc(C2CC2)[nH]n1 + ClCl ⇌ NC(=O)c1cc(C2(Cl)CC2)[nH]n1 + Cl: chlorination of a saturated carbon | -120 | -116
- NC(=O)c1cc(C2CC2)[nH]n1 + O[N+](=O)[O-] ⇌ NC(=O)c1n[nH]c(C2CC2)c1[N+](=O)[O-] + O: nitration of the aromatic ring with nitric acid | -90 | -82
- CN(C)c1cc(-c2ccccc2)no1 + ClCl ⇌ CN(C)c1onc(-c2ccccc2)c1Cl + Cl: chlorination of the aromatic ring | -94 | -91
- CN(C)c1cc(-c2ccccc2)no1 + O[N+](=O)[O-] ⇌ CN(C)c1cc(-c2ccc([N+](=O)[O-])cc2)no1 + O: nitration of the aromatic ring with nitric acid | -128 | -122
- CN(C)c1cc(-c2ccccc2)no1 + O[N+](=O)[O-] ⇌ CN(C)c1cc(-c2ccccc2[N+](=O)[O-])no1 + O: nitration of the aromatic ring with nitric acid | -107 | -100
- CN(C)c1cc(-c2ccccc2)no1 + ClCl ⇌ CN(C)c1cc(-c2ccc(Cl)cc2)no1 + Cl: chlorination of the aromatic ring | -123 | -121
- CN(C)c1cc(-c2ccccc2)no1 + ClCl ⇌ CN(CCl)c1cc(-c2ccccc2)no1 + Cl: chlorination of a saturated carbon | -132 | -128